Geometry and vibrations, computed (isolated molecules, Å, at the energy minimum)

**O=C(O)[C@@H](O)/C=C/Cc1ccccc1, C11H12O3**

26
C11H12O3
O -0.127 -3.505 -2.512
C 0.444 -2.964 -1.600
O 0.374 -3.373 -0.327
C 1.316 -1.736 -1.773
O 1.494 -1.488 -3.139
C 0.696 -0.577 -1.032
C 0.295 0.535 -1.642
C -0.324 1.725 -0.960
C -0.488 1.576 0.526
C 0.528 1.967 1.397
C 0.392 1.798 2.770
C -0.766 1.233 3.292
C -1.786 0.838 2.433
C -1.644 1.008 1.059
H -0.214 -4.139 -0.309
H 2.284 -1.966 -1.317
H 0.895 -2.083 -3.605
H 0.598 -0.699 0.040
H 0.427 0.608 -2.715
H -1.296 1.918 -1.420
H 0.290 2.603 -1.176
H 1.431 2.408 0.994
H 1.188 2.110 3.433
H -0.876 1.104 4.360
H -2.691 0.401 2.830
H -2.440 0.699 0.393

Frequencies (harmonic, cm-1): 25, 28, 49, 57, 98, 176, 195, 224, 274, 333, 337, 376, 411, 415, 466, 498, 566, 605, 629, 654, 675, 712, 739, 769, 794, 837, 860, 917, 931, 957, 965, 987, 1005, 1012, 1019, 1041, 1052, 1100, 1155, 1172, 1196, 1198, 1205, 1234, 1265, 1275, 1329, 1334, 1351, 1362, 1363, 1374, 1459, 1483, 1488, 1534, 1633, 1655, 1722, 1812, 3023, 3027, 3062, 3170, 3170, 3173, 3176, 3185, 3195, 3207, 3753, 3769
Zero-point energy: 552 kJ/mol
Entropy at 298.15 K (vibrations below 60 cm^-1 counted as 60): 480.9 J/(mol K)
Rotational constants (GHz): 1.248, 0.351, 0.311

**O=C(O)[C@@H](O)/C=C\Oc1ccccc1, C10H10O4**

24
C10H10O4
O -3.020 3.098 -1.726
C -2.203 2.350 -1.262
O -0.894 2.579 -1.363
C -2.625 1.095 -0.492
O -4.021 1.051 -0.416
C -2.097 -0.163 -1.128
C -0.851 -0.601 -0.982
O 0.068 0.179 -0.313
C 1.112 -0.458 0.331
C 2.295 0.259 0.454
C 3.365 -0.316 1.125
C 3.255 -1.597 1.661
C 2.063 -2.297 1.529
C 0.976 -1.730 0.868
H -0.395 1.861 -0.942
H -2.194 1.190 0.512
H -4.331 1.843 -0.878
H -2.789 -0.727 -1.733
H -0.463 -1.512 -1.415
H 2.364 1.248 0.024
H 4.289 0.236 1.223
H 4.091 -2.042 2.180
H 1.966 -3.287 1.952
H 0.038 -2.260 0.792

Frequencies (harmonic, cm-1): 28, 41, 63, 92, 134, 154, 230, 283, 321, 349, 418, 437, 440, 467, 504, 534, 553, 622, 628, 694, 702, 721, 744, 768, 785, 840, 862, 915, 922, 938, 984, 1004, 1015, 1026, 1047, 1099, 1115, 1153, 1174, 1189, 1221, 1243, 1267, 1286, 1324, 1337, 1354, 1387, 1416, 1452, 1494, 1530, 1644, 1648, 1710, 1832, 3004, 3190, 3195, 3199, 3204, 3209, 3217, 3226, 3643, 3708
Zero-point energy: 490 kJ/mol
Entropy at 298.15 K (vibrations below 60 cm^-1 counted as 60): 465.0 J/(mol K)
Rotational constants (GHz): 1.849, 0.318, 0.284

**O=C(O)/C=C/[C@@H](O)Br, C4H5BrO3**

13
C4H5BrO3
O -1.995 -0.385 1.803
C -0.907 -0.859 1.600
O -0.397 -1.864 2.340
C 0.037 -0.440 0.543
C -0.310 0.542 -0.289
C 0.565 1.034 -1.379
O 1.782 0.393 -1.370
Br -0.400 0.712 -3.094
H -1.067 -2.079 3.001
H 0.987 -0.946 0.473
H -1.275 1.019 -0.187
H 0.652 2.119 -1.370
H 2.328 0.754 -2.072

Frequencies (harmonic, cm-1): 43, 78, 144, 151, 260, 283, 297, 386, 479, 581, 597, 643, 693, 756, 889, 952, 980, 1008, 1146, 1165, 1220, 1249, 1297, 1316, 1400, 1451, 1713, 1802, 3094, 3199, 3232, 3774, 3839
Zero-point energy: 240 kJ/mol
Entropy at 298.15 K (vibrations below 60 cm^-1 counted as 60): 395.6 J/(mol K)
Rotational constants (GHz): 3.198, 0.539, 0.489

**O=C(O)/C=C\[C@@H](O)C(F)(F)F, C5H5F3O3**

16
C5H5F3O3
O -1.941 0.332 -0.983
C -2.085 0.143 0.206
O -3.295 -0.004 0.764
C -1.011 0.047 1.208
C 0.284 -0.053 0.891
C 0.833 -0.070 -0.518
O 0.697 1.160 -1.177
C 2.316 -0.388 -0.489
F 2.513 -1.565 0.126
F 2.823 -0.479 -1.712
F 3.012 0.532 0.180
H -3.942 0.074 0.051
H -1.323 0.051 2.242
H 0.998 -0.118 1.702
H 0.361 -0.879 -1.083
H -0.239 1.217 -1.408

Frequencies (harmonic, cm-1): 40, 74, 87, 145, 196, 241, 262, 319, 360, 421, 470, 540, 550, 568, 589, 629, 671, 739, 748, 834, 864, 927, 1003, 1040, 1141, 1156, 1187, 1229, 1244, 1286, 1315, 1344, 1360, 1456, 1490, 1696, 1774, 3046, 3183, 3216, 3749, 3770
Zero-point energy: 281 kJ/mol
Entropy at 298.15 K (vibrations below 60 cm^-1 counted as 60): 421.4 J/(mol K)
Rotational constants (GHz): 2.564, 0.567, 0.526

**O=C(O)/C=C/[C@@H](O)[SiH3], C4H8O3Si**

16
C4H8O3Si
O 0.729 1.580 2.558
C 1.204 0.564 2.116
O 2.086 -0.186 2.811
C 0.924 -0.025 0.794
C 0.081 0.591 -0.040
C -0.291 0.091 -1.389
O 0.511 -0.991 -1.845
Si -2.079 -0.554 -1.386
H 2.208 0.261 3.657
H 1.407 -0.957 0.543
H -0.382 1.515 0.289
H -0.253 0.932 -2.094
H 1.427 -0.701 -1.865
H -2.452 -0.943 -2.757
H -2.959 0.533 -0.916
H -2.162 -1.707 -0.475

Frequencies (harmonic, cm-1): 49, 84, 128, 154, 160, 227, 262, 300, 338, 456, 530, 596, 614, 642, 706, 720, 782, 888, 928, 933, 957, 962, 992, 1015, 1126, 1142, 1171, 1269, 1291, 1320, 1373, 1400, 1698, 1798, 2259, 2273, 2281, 2986, 3162, 3214, 3777, 3800
Zero-point energy: 304 kJ/mol
Entropy at 298.15 K (vibrations below 60 cm^-1 counted as 60): 407.0 J/(mol K)
Rotational constants (GHz): 3.561, 0.742, 0.673

**O=C(O)/C=C\[C@@H](O)[SiH3], C4H8O3Si**

16
C4H8O3Si
O 1.316 -1.439 0.617
C 1.648 -0.335 0.998
O 2.637 -0.177 1.895
C 1.056 0.959 0.635
C 0.098 1.176 -0.283
C -0.606 0.244 -1.207
O 0.134 -0.847 -1.720
Si -2.205 -0.385 -0.374
H 2.959 -1.064 2.102
H 1.426 1.796 1.209
H -0.264 2.197 -0.340
H -0.915 0.828 -2.077
H 0.529 -1.310 -0.965
H -2.959 -1.183 -1.356
H -3.030 0.754 0.081
H -1.825 -1.212 0.785

Frequencies (harmonic, cm-1): 45, 67, 142, 162, 233, 252, 264, 391, 438, 552, 590, 617, 633, 664, 688, 774, 799, 840, 912, 926, 951, 958, 961, 1011, 1120, 1162, 1187, 1260, 1322, 1346, 1462, 1477, 1675, 1767, 2240, 2266, 2276, 3051, 3147, 3207, 3634, 3772
Zero-point energy: 306 kJ/mol
Entropy at 298.15 K (vibrations below 60 cm^-1 counted as 60): 396.5 J/(mol K)
Rotational constants (GHz): 3.113, 0.979, 0.943